Distorted molecules: calculated positions (Å) and forces (eV/Å, ±0.009); atoms in the order of the SMILES, hydrogens last

# O=C(NOC(F)(F)F)Nc1ccco1

Energy above the relaxed shape: 8.270 eV

atom x y z Fx Fy Fz
O1 1.086 -1.246 1.686 -5.724 -0.870 -3.779
C2 -0.065 -1.103 0.868 14.300 7.521 4.797
N3 -1.059 -1.768 0.803 -6.805 -13.235 6.854
O4 -2.278 -1.298 0.609 -3.131 0.932 -2.835
C5 -2.796 -1.926 -0.474 2.790 -5.357 -5.272
F6 -2.940 -3.442 -0.516 -0.387 4.015 2.156
F7 -1.879 -2.041 -1.720 -1.487 2.005 3.424
F8 -3.853 -1.391 -0.885 -1.198 0.535 0.467
N9 -0.126 0.042 0.223 -1.599 1.633 -2.874
C10 1.032 0.914 0.083 -10.381 2.235 -4.322
C11 2.185 1.161 0.480 9.788 -2.788 2.526
C12 2.793 2.360 -0.079 -6.432 1.230 -3.313
C13 1.768 2.990 -0.917 -0.664 -5.337 3.926
O14 0.494 2.038 -0.708 3.961 0.611 0.268
H15 -1.233 -2.477 1.806 1.546 2.315 -4.002
H16 -1.152 0.120 -0.368 4.612 0.858 1.609
H17 2.881 0.220 0.806 -1.887 2.752 -0.059
H18 3.720 2.770 0.016 2.402 0.581 0.479
H19 1.496 3.802 -1.551 0.298 0.365 -0.049

Bond to hydrogen, length, relaxed length, force on H away from its neighbour:
N3–H15 1.241 1.013 -4.776
N9–H16 1.187 1.005 -4.733
C11–H17 1.215 1.073 -3.228
C12–H18 1.018 1.075 2.466
C13–H19 1.065 1.073 0.231

# CC#CCOCBr

Energy above the relaxed shape: 3.685 eV

atom x y z Fx Fy Fz
C1 2.679 0.622 0.329 3.875 -0.514 3.580
C2 1.406 0.358 -0.151 -4.420 -1.183 -3.156
C3 0.336 0.140 -0.743 1.035 -0.651 0.517
C4 -0.990 -0.263 -1.439 1.815 -0.625 10.586
O5 -2.116 0.270 -0.463 1.282 -0.559 -0.521
C6 -2.040 -0.258 0.875 -14.594 2.771 -6.258
Br7 -2.485 -2.030 0.779 -0.935 -3.305 0.238
H8 2.658 0.445 1.477 -0.119 1.088 -1.409
H9 3.091 1.631 0.087 -0.419 -0.863 0.302
H10 3.506 -0.166 0.187 -1.367 0.984 -0.886
H11 -1.107 0.415 -2.065 -1.387 4.681 -6.928
H12 -1.104 -1.287 -1.429 -0.258 -2.010 -1.178
H13 -1.202 -0.301 1.105 13.319 0.587 5.041
H14 -2.940 0.251 1.358 2.172 -0.402 0.073

Bond to hydrogen, length, relaxed length, force on H away from its neighbour:
C1–H8 1.162 1.088 -1.556
C1–H9 1.116 1.087 -1.000
C1–H10 1.151 1.088 -1.546
C4–H11 0.930 1.086 8.249
C4–H12 1.030 1.092 2.015
C6–H13 0.870 1.086 14.132
C6–H14 1.141 1.082 -1.861

# CP(C)C1=C[C@@H](P(C)C)C1

Energy above the relaxed shape: 9.924 eV

atom x y z Fx Fy Fz
C1 1.097 2.853 -0.258 -11.455 4.436 1.472
P2 -0.152 2.195 -1.416 1.765 1.037 -2.814
C3 -1.727 2.410 -0.689 -1.172 3.881 5.415
C4 0.167 0.480 -1.226 -0.451 2.032 2.892
C5 1.143 -0.141 -0.447 -7.051 -1.654 -6.603
C6 0.428 -1.334 -0.985 6.046 -10.146 6.008
P7 -0.354 -2.566 0.378 2.871 -0.919 1.220
C8 -1.091 -1.544 1.690 4.788 10.296 -14.129
C9 1.357 -3.025 1.333 -2.984 4.606 4.294
C10 -0.662 -0.756 -1.500 -0.507 4.796 -9.725
H11 0.676 2.528 0.668 0.935 -0.218 1.205
H12 2.000 2.877 -0.476 8.086 -0.150 -1.772
H13 0.627 4.213 -0.277 1.652 -3.822 0.127
H14 -2.104 3.577 -0.473 1.379 -2.674 -1.177
H15 -1.869 2.060 0.399 0.560 -0.051 -1.321
H16 -2.502 1.989 -1.205 -1.770 -1.189 -1.724
H17 1.839 0.114 0.156 4.809 1.484 3.508
H18 0.989 -2.250 -1.541 -0.956 2.295 0.889
H19 -1.349 -1.744 2.498 -4.765 -4.366 12.570
H20 -0.279 -0.493 2.073 -1.763 -2.899 -1.317
H21 -1.927 -0.779 1.058 1.932 -2.406 2.082
H22 1.030 -3.471 2.352 0.612 0.063 -1.928
H23 2.008 -3.590 0.777 1.632 -1.260 -1.104
H24 1.879 -1.912 1.869 -1.276 -3.084 -2.177
H25 -1.652 -0.944 -1.292 -1.983 -0.081 0.952
H26 -0.546 -0.824 -2.796 -0.934 -0.006 3.156

Bond to hydrogen, length, relaxed length, force on H away from its neighbour:
C1–H11 1.068 1.090 0.743
C1–H12 0.929 1.089 8.269
C1–H13 1.439 1.089 -4.153
C3–H14 1.245 1.089 -3.128
C3–H15 1.152 1.090 -1.301
C3–H16 1.022 1.089 2.703
C5–H17 0.956 1.083 6.113
C6–H18 1.210 1.094 -2.590
C8–H19 0.871 1.090 14.067
C8–H20 1.382 1.089 -3.605
C8–H21 1.298 1.090 -3.677
C9–H22 1.159 1.089 -1.891
C9–H23 1.026 1.090 2.328
C9–H24 1.341 1.092 -3.926
C10–H25 1.029 1.091 2.115
C10–H26 1.303 1.089 -3.222

# N#CCC(=O)O/N=C\N

Energy above the relaxed shape: 2.610 eV

atom x y z Fx Fy Fz
N1 0.121 1.922 -2.061 0.002 -0.012 0.002
C2 -0.342 0.864 -2.041 0.019 0.039 0.008
C3 -0.918 -0.476 -1.985 -0.025 -0.039 -0.005
C4 -0.828 -1.140 -0.617 0.047 -0.014 0.148
O5 -1.314 -2.202 -0.377 -0.033 -0.017 -0.063
O6 -0.128 -0.354 0.217 -0.134 -0.257 -0.050
N7 0.010 -0.893 1.541 -1.328 -2.021 0.528
C8 0.742 -0.052 2.185 -3.659 -5.729 0.477
N9 1.182 0.890 1.525 8.601 7.965 8.323
H10 -0.412 -1.124 -2.699 -0.001 0.003 -0.005
H11 -1.969 -0.442 -2.267 0.004 0.008 -0.002
H12 0.933 -0.319 3.215 0.250 0.437 -0.103
H13 1.730 1.718 2.364 -1.845 -3.070 -3.429
H14 1.063 1.418 0.805 -1.898 2.706 -5.826

Bond to hydrogen, length, relaxed length, force on H away from its neighbour:
C3–H10 1.089 1.089 0.001
C3–H11 1.089 1.089 -0.003
C8–H12 1.081 1.081 -0.162
N9–H13 1.300 1.000 -4.946
N9–H14 0.901 1.004 6.494

# C=C/C=C(\CC#N)C(=O)C#N

Energy above the relaxed shape: 0.414 eV

atom x y z Fx Fy Fz
C1 1.654 0.094 2.348 0.280 0.805 -0.360
C2 1.208 0.349 1.092 0.653 -0.409 0.408
C3 -0.101 -0.139 0.683 0.928 0.343 1.064
C4 -0.621 0.065 -0.517 -1.532 -0.481 -1.084
C5 0.047 0.756 -1.663 -0.655 1.221 0.047
C6 1.245 0.109 -2.095 4.689 -3.194 -1.758
N7 2.233 -0.492 -2.430 -3.812 2.437 1.316
C8 -1.992 -0.451 -0.833 2.065 0.203 1.072
O9 -2.504 -0.314 -1.897 -1.107 0.107 -1.400
C10 -2.632 -1.184 0.253 -2.835 -2.395 3.800
N11 -3.199 -1.747 1.154 2.219 2.114 -3.432
H12 2.631 0.480 2.650 -0.308 -0.275 -0.064
H13 1.059 -0.382 3.129 0.047 0.003 -0.442
H14 1.889 0.850 0.362 -0.810 -0.471 0.730
H15 -0.671 -0.666 1.446 0.047 0.069 -0.158
H16 -0.656 0.856 -2.506 0.257 -0.121 0.326
H17 0.330 1.768 -1.357 -0.125 0.043 -0.061

Bond to hydrogen, length, relaxed length, force on H away from its neighbour:
C1–H12 1.093 1.079 -0.390
C1–H13 1.091 1.081 -0.343
C2–H14 1.117 1.081 -1.182
C3–H15 1.088 1.085 -0.169
C5–H16 1.102 1.089 -0.424
C5–H17 1.094 1.090 -0.010

# C=C[C@@H](OC/C=C\COC)C(N)=O

Energy above the relaxed shape: 1.972 eV

atom x y z Fx Fy Fz
C1 -1.915 3.153 -0.325 -0.906 -1.340 0.849
C2 -1.109 2.243 -0.916 -0.717 4.670 -1.869
C3 -0.702 0.987 -0.434 -1.402 -3.522 0.663
O4 -1.445 0.627 0.762 -0.357 2.129 -1.402
C5 -0.846 -0.317 1.534 0.416 -3.393 2.016
C6 0.445 0.143 2.227 -3.243 2.413 1.396
C7 1.689 -0.049 1.942 0.140 -3.990 -4.619
C8 2.237 -1.020 0.789 0.194 0.846 5.379
O9 1.274 -1.477 -0.009 -0.664 -1.049 -1.804
C10 1.882 -2.121 -1.103 -0.771 -2.996 -1.295
C11 -1.060 -0.072 -1.594 5.253 2.788 0.109
N12 -2.058 -0.818 -1.309 -5.109 -3.651 -0.760
O13 -0.257 -0.124 -2.541 -1.674 -0.303 0.704
H14 -2.232 4.065 -0.823 0.344 -0.171 0.044
H15 -2.461 2.886 0.621 0.858 0.428 -0.977
H16 -0.697 2.579 -1.916 -0.271 -0.810 1.212
H17 0.348 0.932 -0.229 0.618 -0.221 -0.124
H18 -0.694 -1.276 0.953 0.089 1.044 0.626
H19 -1.597 -0.610 2.364 1.069 0.683 -1.201
H20 0.256 0.948 3.010 0.071 -1.178 -0.829
H21 2.468 0.359 2.408 2.690 1.858 2.172
H22 2.967 -0.472 0.280 1.336 0.916 -1.025
H23 2.772 -1.833 1.383 -0.412 0.508 -0.833
H24 0.991 -2.458 -1.773 1.846 0.702 0.909
H25 2.597 -1.471 -1.666 -0.684 -0.360 0.475
H26 2.467 -3.139 -0.784 -1.229 2.394 -0.470
H27 -2.444 -1.497 -2.058 1.122 1.706 1.787
H28 -2.719 -0.595 -0.527 1.394 -0.100 -1.131

Bond to hydrogen, length, relaxed length, force on H away from its neighbour:
C1–H14 1.086 1.080 -0.264
C1–H15 1.124 1.079 -1.340
C2–H16 1.133 1.083 -1.409
C3–H17 1.071 1.092 0.593
C5–H18 1.132 1.085 -1.194
C5–H19 1.157 1.088 -1.728
C6–H20 1.139 1.084 -1.415
C7–H21 0.995 1.085 3.884
C8–H22 1.045 1.099 1.913
C8–H23 1.140 1.099 -0.990
C10–H24 1.165 1.086 -2.138
C10–H25 1.118 1.093 -0.886
C10–H26 1.217 1.093 -2.717
N12–H27 1.082 1.003 -2.708
N12–H28 1.048 1.003 -1.745

# CS(=O)(=O)CC(=O)CC1CC1

Energy above the relaxed shape: 3.429 eV

atom x y z Fx Fy Fz
C1 2.736 0.783 -1.167 -2.942 0.405 1.558
S2 1.223 1.913 -0.757 3.110 -0.631 -2.804
O3 1.756 3.295 -0.956 -2.051 -2.564 0.579
O4 0.205 1.225 -1.549 -0.075 1.678 0.583
C5 0.879 1.596 0.963 2.768 -3.309 -2.130
C6 0.500 0.092 1.026 1.353 -1.837 1.752
O7 1.362 -0.826 1.101 -2.320 2.937 -0.569
C8 -0.969 -0.145 1.159 3.448 -2.054 -14.598
C9 -1.493 -1.467 0.736 1.403 0.297 1.615
C10 -2.769 -1.624 0.044 -4.111 -4.108 1.798
C11 -1.578 -1.854 -0.672 1.680 -2.822 0.448
H12 2.821 0.921 -2.206 0.199 0.309 -1.224
H13 2.446 -0.241 -0.914 0.237 0.365 -0.009
H14 3.527 1.170 -0.601 1.318 0.297 0.596
H15 1.890 1.669 1.306 0.331 0.475 1.045
H16 0.201 2.276 1.278 -2.061 1.944 1.284
H17 -1.464 0.521 0.210 1.421 -0.866 2.537
H18 -1.386 0.135 1.886 -5.323 4.448 10.840
H19 -1.169 -2.220 1.419 -0.230 -0.784 0.193
H20 -3.346 -2.635 0.287 1.092 2.370 -0.290
H21 -3.458 -0.899 -0.254 -0.549 1.494 -0.043
H22 -1.282 -2.859 -0.827 0.073 -0.733 -0.459
H23 -1.293 -1.233 -1.392 1.227 2.688 -2.702

Bond to hydrogen, length, relaxed length, force on H away from its neighbour:
C1–H12 1.052 1.088 1.266
C1–H13 1.094 1.086 -0.407
C1–H14 1.047 1.086 1.428
C5–H15 1.070 1.087 0.680
C5–H16 1.011 1.090 3.091
C8–H17 1.261 1.093 -2.925
C8–H18 0.884 1.096 12.840
C9–H19 1.067 1.080 0.607
C10–H20 1.189 1.079 -2.604
C10–H21 1.044 1.081 1.413
C11–H22 1.059 1.078 0.783
C11–H23 0.993 1.081 3.994

# C=C(/C=C\Cc1ccccc1)C(=O)O

Energy above the relaxed shape: 11.283 eV

atom x y z Fx Fy Fz
C1 -1.325 2.619 -1.174 5.173 1.066 -1.392
C2 0.119 2.343 -1.380 -3.732 1.203 0.700
C3 0.708 1.007 -1.883 2.060 10.065 -1.501
C4 0.103 0.097 -1.330 -0.257 -12.131 -2.483
C5 -0.918 -0.255 -0.387 2.326 -10.883 -3.710
C6 -0.287 -1.511 0.585 -1.422 2.421 1.183
C7 -1.145 -2.692 0.842 0.139 6.543 -5.117
C8 -0.786 -3.598 1.631 7.146 -1.838 6.289
C9 0.610 -3.158 2.322 -3.780 -9.056 0.924
C10 1.393 -2.113 2.075 4.223 -4.294 7.420
C11 0.840 -1.159 1.461 -6.740 1.707 -7.422
C12 1.031 3.566 -1.162 13.116 -22.790 -8.221
O13 2.211 3.463 -1.582 -0.605 0.173 1.626
O14 0.467 4.458 -0.984 -11.185 24.774 7.509
H15 -1.696 3.661 -1.170 0.696 -0.641 0.706
H16 -2.090 1.970 -1.439 -0.885 -1.654 -0.318
H17 1.522 1.275 -2.617 -0.914 -1.504 0.902
H18 0.506 -1.078 -2.001 -1.038 2.818 2.124
H19 -1.051 0.444 0.157 -2.431 8.770 7.248
H20 -1.847 -0.679 -0.801 0.486 0.443 -0.143
H21 -1.980 -2.753 0.227 -1.630 -0.119 -1.030
H22 -1.189 -4.550 1.913 -0.300 -0.011 -0.036
H23 0.906 -4.158 2.939 0.005 2.920 -1.077
H24 2.227 -2.003 2.869 -0.842 -0.011 -1.945
H25 1.280 -0.317 1.197 2.000 4.057 -0.692
H26 1.071 5.263 -0.647 -1.605 -2.028 -1.547

Bond to hydrogen, length, relaxed length, force on H away from its neighbour:
C1–H15 1.106 1.078 -0.835
C1–H16 1.038 1.079 1.768
C3–H17 1.128 1.082 -1.603
C4–H18 1.412 1.084 -3.651
C5–H19 0.896 1.091 11.607
C5–H20 1.102 1.094 -0.526
C7–H21 1.039 1.082 1.927
C8–H22 1.072 1.081 0.113
C9–H23 1.212 1.079 -2.957
C10–H24 1.157 1.082 -1.943
C11–H25 0.986 1.082 4.542
O14–H26 1.061 0.966 -2.943